# Computed enthalpies of isomers (gas phase, 298.15 K)

## C7H12N2O3 (±0.9 kJ/mol)

isomer	enthalpy above the lowest of these (kJ/mol)
CC(=O)N[C@H]1CCC[C@@H]1[N+](=O)[O-]	0
CC(=O)N[C@H]1CCC[C@H]1[N+](=O)[O-]	0

## C13H17NO2 (±3 kJ/mol)

isomer	enthalpy above the lowest of these (kJ/mol)
C=C[C@H](OC/C=C/CN)Oc1ccccc1	252
CC(C)(C)/C=N/OC(=O)Cc1ccccc1	164
COC(=O)N1CCC(c2ccccc2)CC1	0